# Acidities (computed, gas phase, 298.15 K, ±0.5 kcal/mol)

## O=C(S)CCCl

{"ion_formed": "O=C([S-])CCCl", "atom": "S", "deprotonation_enthalpy_kcal_per_mol": 329.1}

## C=Cc1cc(=O)[nH]c(=O)[nH]1

{"ion_formed": "C=Cc1cc(=O)[nH]c(=O)[n-]1", "atom": "N", "deprotonation_enthalpy_kcal_per_mol": 333.3}
{"ion_formed": "C=Cc1cc(=O)[n-]c(=O)[nH]1", "atom": "N", "deprotonation_enthalpy_kcal_per_mol": 345.0}

## CC=C(O)CC(F)(F)F

{"ion_formed": "CC=C([O-])CC(F)(F)F", "atom": "O", "deprotonation_enthalpy_kcal_per_mol": 348.0}

## CN(C)C#COC(=O)c1nnc2c(C(N)=O)onc2c1[N+](=O)[O-]

{"ion_formed": "CN(C)C#COC(=O)c1nnc2c(C([NH-])=O)onc2c1[N+](=O)[O-]", "atom": "N", "deprotonation_enthalpy_kcal_per_mol": 334.4}

## COCC(=O)NCN

{"ion_formed": "COCC(=O)[N-]CN", "atom": "N", "deprotonation_enthalpy_kcal_per_mol": 356.5}
{"ion_formed": "CO[CH-]C(=O)NCN", "atom": "C", "deprotonation_enthalpy_kcal_per_mol": 373.9}
{"ion_formed": "COCC(=O)NC[NH-]", "atom": "N", "deprotonation_enthalpy_kcal_per_mol": 382.8}

## CC(CC#N)[N+](=O)[O-]

{"ion_formed": "C[C-](CC#N)[N+](=O)[O-]", "atom": "C", "deprotonation_enthalpy_kcal_per_mol": 344.2}
{"ion_formed": "CC([CH-]C#N)[N+](=O)[O-]", "atom": "C", "deprotonation_enthalpy_kcal_per_mol": 352.6}